Isomers, calculated (isolated molecules, 298.15 K)

C14H14S (±0.2 kcal/mol):

isomer: enthalpy above the lowest of these (kcal/mol)
- C#C/C=C/S[C@@H](C=C)c1ccc(C)cc1: 0.6
- C#C/C=C\S[C@@H](C=C)c1ccc(C)cc1: 0.0

C16H12N2O2 (±0.9 kcal/mol):

- O=C(c1cccc(NO)c1)c1ccc2cccnc2c1: 41.8
- CC(=O)Nc1ccc(C(=O)c2ccccc2)cc1C#N: 0.0
- O=C(c1ccccc1)c1cncc2cccc(NO)c12: 44.8
- N#Cc1ccccc1NC(=O)c1cccc2c1OCC2: 2.8

C7H9BrN2O4S (±0.2 kcal/mol):

- O=S(=O)(c1nnco1)[C@@H]1COC[C@@H](Br)C1: 0.0
- O=S(=O)(c1nnco1)[C@@H]1COC[C@H](Br)C1: 0.0

C10H17NO (±0.5 kcal/mol):

- CC(C)(C)/C=C/[C@@H]1C[C@H]1C(N)=O: 12.4
- C=CN1CC[C@@H](C(C)C)CC1=O: 0.0
- NC(=O)[C@@H]1CC[C@@H](C2CCC2)C1: 3.1
- CC(C)c1cc(C(C)(C)C)on1: 21.4
- CN(C)/C=C/[C@@H](C=O)C1CCC1: 47.3
- COC[C@H]1C=C[C@H](N(C)C)C=C1: 47.8

C10H21NO2 (±0.6 kcal/mol):

- COC(CC1CCC1)(OC)N(C)C: 37.0
- CN(C)CC(=O)C[C@@H](O)C(C)(C)C: 0.0

C9H10BNO2 (±0.2 kcal/mol):

- C=C(/C=C\B(O)O)c1ccncc1: 2.5
- C=C(/C=C/B(O)O)c1ccncc1: 0.0

C18H34N4 (±0.3 kcal/mol):

- CN1CC[C@@H]2N[C@@H]3CCCC[C@@H]3[C@H]2[C@H](CN[C@H]2CCCN2)C1: 2.6
- CN1CC[C@@H]2N[C@@H]3CCCC[C@H]3[C@@H]2[C@H](CN[C@@H]2CCCN2)C1: 0.3
- CN1CC[C@@H]2N[C@@H]3CCCC[C@@H]3[C@H]2[C@@H](CN[C@H]2CCCN2)C1: 0.0
- CN1CC[C@@H]2N[C@@H]3CCCC[C@H]3[C@H]2[C@@H](CN[C@@H]2CCCN2)C1: 4.9

C14H18SSi (±0.7 kcal/mol):

- Cc1ccc(-c2ccc([Si](C)(C)C)s2)cc1: 0.0
- C[Si](C)(C)c1ccc(Cc2ccccc2)s1: 4.9